# Conformers of ON([C@@H]1CO[C@H](Nc2ccccc2)SC1)[C@H](CF)c1cnccn1, calculated (gas phase, atoms numbered as in the SMILES, hydrogens last, from a machine-learned potential, ±0.1 kcal/mol)

conformer: shape, relative energy (kcal/mol)
1: H25-O1-N2-C3 -157°; O1-N2-C3-C4 -172°; O5-C6-N7-C8 77°; C6-N7-C8-C9 156°; O1-N2-C16-C17 51°; N2 on C3 equatorial; N7 on C6 axial; hydrogen bond O1-H···N24 2.00 Å, 0.00
2: H25-O1-N2-C3 -125°; O1-N2-C3-C4 -65°; O5-C6-N7-C8 75°; C6-N7-C8-C9 159°; O1-N2-C16-C17 -46°; N2 on C3 equatorial; N7 on C6 axial, 1.96
3: H25-O1-N2-C3 -86°; O1-N2-C3-C4 61°; O5-C6-N7-C8 76°; C6-N7-C8-C9 -23°; O1-N2-C16-C17 65°; N2 on C3 equatorial; N7 on C6 axial; hydrogen bond O1-H···N24 1.92 Å, 3.34
4: H25-O1-N2-C3 125°; O1-N2-C3-C4 -66°; O5-C6-N7-C8 176°; C6-N7-C8-C9 167°; O1-N2-C16-C17 60°, 3.44
5: H25-O1-N2-C3 118°; O1-N2-C3-C4 -32°; O5-C6-N7-C8 76°; C6-N7-C8-C9 -24°; O1-N2-C16-C17 -176°; N2 on C3 equatorial; N7 on C6 axial, 3.55